Calculated positions (Å) and forces (kJ/mol/Å, ±0.9), distorted molecules. Atoms in the order of the SMILES, hydrogens last

**N[C@@H](C(=O)NCC(F)F)c1ccco1**

Energy above the relaxed shape: 34.3 kJ/mol

24
positions, forces
N -0.106 2.182 0.123 -75.6 -274.2 178.6
C 0.270 1.071 -0.747 -27.1 -59.7 -71.3
C 0.973 -0.049 -0.003 57.2 -47.6 74.6
O 1.189 -1.162 -0.454 -28.3 11.0 -48.3
N 1.394 0.291 1.221 41.9 174.6 219.0
C 2.120 -0.640 2.109 -185.3 -2.1 -162.2
C 1.144 -1.604 2.738 48.9 10.8 25.5
F 0.331 -0.919 3.584 -6.1 -9.6 14.5
F 1.878 -2.488 3.481 -36.2 7.2 -6.2
C -0.849 0.448 -1.540 25.6 51.1 -28.7
C -1.084 0.312 -2.864 -34.1 7.4 -4.6
C -2.388 -0.281 -2.965 5.1 -24.9 -233.4
C -2.826 -0.502 -1.736 97.0 61.2 104.4
O -1.894 -0.038 -0.843 -27.8 -19.0 84.4
H -0.232 2.968 -0.414 -48.8 211.0 -131.5
H -1.020 1.918 0.553 98.8 59.1 -40.5
H 1.007 1.419 -1.466 3.1 11.1 -11.6
H 1.187 1.261 1.582 20.9 -166.3 -85.1
H 2.807 -1.200 1.520 58.9 -43.7 -42.7
H 2.621 -0.115 2.869 55.2 73.8 88.5
H 0.520 -2.146 2.035 6.2 -8.5 -7.2
H -0.454 0.596 -3.678 20.0 10.1 -10.7
H -2.911 -0.536 -3.895 32.3 13.1 59.8
H -3.670 -0.926 -1.295 -101.5 -46.2 34.7

**CC(=[N+]=[N-])C(=O)O**

Energy above the relaxed shape: 51.0 kJ/mol

11
positions, forces
C 0.660 0.185 -1.230 -11.4 -179.6 -124.2
C 0.364 0.015 0.206 12.7 28.6 10.1
N 1.356 0.185 1.061 -116.7 -22.1 -21.4
N 2.163 0.320 1.828 54.4 6.7 33.5
C -0.932 -0.229 0.769 -48.8 -46.7 490.2
O -1.160 -0.349 2.024 84.5 39.3 -356.1
O -1.922 -0.337 -0.098 494.5 110.9 -399.7
H 1.684 0.463 -1.399 45.5 1.3 2.5
H 0.458 -0.774 -1.800 36.7 91.4 64.0
H 0.055 0.910 -1.718 -60.2 75.1 -10.4
H -2.671 -0.494 0.327 -491.0 -105.0 311.6

**N#C[C@@H](CC(N)=O)C(F)F**

Energy above the relaxed shape: 194.0 kJ/mol

16
positions, forces
N -2.294 -1.422 2.169 1.1 0.7 1.1
C -1.449 -0.801 1.684 -3.2 -6.1 -12.4
C -0.366 -0.060 1.030 47.2 24.6 -6.0
C -0.060 -0.682 -0.332 -248.3 -169.1 -10.6
C 1.090 -0.287 -1.036 704.9 854.7 843.4
N 1.517 -0.562 -2.164 -46.6 -267.1 -488.5
O 1.959 0.617 -0.289 -391.2 -390.3 -307.1
C -0.729 1.412 0.911 16.7 16.6 -4.4
F -1.047 1.903 2.128 -5.1 -5.0 3.8
F -1.819 1.556 0.113 -7.7 -3.4 -2.7
H 0.524 -0.112 1.658 0.4 1.4 -6.8
H 0.040 -1.762 -0.221 -39.8 -20.7 14.0
H -0.886 -0.504 -1.020 -54.4 -24.5 17.2
H 0.915 -1.187 -2.660 20.8 -30.8 -92.7
H 2.373 -0.256 -2.591 2.8 28.3 52.3
H 0.089 1.995 0.495 2.4 -9.4 -0.5